**Computed bond dissociation enthalpies (isolated molecules, 298.15 K, from a machine-learned potential, ±0.02 eV)**

**Cn1cnc(CO)c1B(O)OB(O)O**

| bond | radicals formed | bond dissociation enthalpy (eV) |
| --- | --- | --- |
| B-O | Cn1cnc(CO)c1[B]OB(O)O + [OH] | 6.523 |
| B-O | Cn1cnc(CO)c1B(O)O[B]O + [OH] | 6.480 |
| B-O | Cn1cnc(CO)c1[B]O + [O]B(O)O | 6.387 |
| B-O | Cn1cnc(CO)c1B([O])O + O[B]O | 6.176 |
| C-B | Cn1[c]c(CO)nc1 + O[B]OB(O)O | 5.817 |
| O-H | Cn1cnc(CO)c1B(O)OB([O])O + [H] | 5.180 |
| O-H | Cn1cnc(CO)c1B([O])OB(O)O + [H] | 5.122 |
| C-H | Cn1[c]nc(CO)c1B(O)OB(O)O + [H] | 5.081 |
| O-H | Cn1cnc(C[O])c1B(O)OB(O)O + [H] | 4.593 |
| C-C | Cn1cn[c]c1B(O)OB(O)O + [CH2]O | 4.567 |
| C-H | [CH2]n1cnc(CO)c1B(O)OB(O)O + [H] | 4.116 |
| C-N | [CH3] + OCC1=C(B(O)OB(O)O)[N]C=N1 | 3.742 |
| C-O | [CH2]c1ncn(C)c1B(O)OB(O)O + [OH] | 3.584 |
| C-H | Cn1cnc([CH]O)c1B(O)OB(O)O + [H] | 3.548 |

**CC(=O)Oc1cccc(O)c1C(C)=O**

| bond | radicals formed | bond dissociation enthalpy (eV) |
| --- | --- | --- |
| C-H | CC(=O)Oc1cc[c]c(O)c1C(C)=O + [H] | 5.018 |
| C-H | CC(=O)Oc1[c]ccc(O)c1C(C)=O + [H] | 5.009 |
| C-O | CC(=O)Oc1ccc[c]c1C(C)=O + [OH] | 4.993 |
| C-H | CC(=O)Oc1c[c]cc(O)c1C(C)=O + [H] | 4.894 |
| C-C | CC(=O)Oc1[c]c(O)ccc1 + C[C]=O | 4.435 |
| C-H | [CH2]C(=O)Oc1cccc(O)c1C(C)=O + [H] | 4.397 |
| C-H | [CH2]C(=O)c1c(O)cccc1OC(C)=O + [H] | 4.191 |
| C-O | CC([O])=O + CC(=O)c1[c]cccc1O | 4.143 |
| C-C | [CH3] + CC(=O)c1c(O)cccc1O[C]=O | 4.057 |
| O-H | CC(=O)Oc1cccc([O])c1C(C)=O + [H] | 4.047 |
| C-C | CC(=O)Oc1cccc(O)c1[C]=O + [CH3] | 3.706 |
| C-O | C[C]=O + CC(=O)c1c([O])cccc1O | 3.094 |

**CN(C)CC(=O)Nc1cccc(C(=O)O)c1**

| bond | radicals formed | bond dissociation enthalpy (eV) |
| --- | --- | --- |
| C-N | CN(C)CC([NH])=O + O=C(O)c1c[c]ccc1 | 5.007 |
| C-H | CN(C)CC(=O)Nc1[c]c(C(=O)O)ccc1 + [H] | 4.971 |
| C-H | CN(C)CC(=O)Nc1cc[c]c(C(=O)O)c1 + [H] | 4.968 |
| C-H | CN(C)CC(=O)Nc1[c]ccc(C(=O)O)c1 + [H] | 4.929 |
| C-H | CN(C)CC(=O)Nc1c[c]cc(C(=O)O)c1 + [H] | 4.896 |
| C-O | CN(C)CC(=O)Nc1cccc([C]=O)c1 + [OH] | 4.756 |
| O-H | CN(C)CC(=O)Nc1cccc(C([O])=O)c1 + [H] | 4.748 |
| C-C | CN(C)CC(=O)Nc1c[c]ccc1 + O=[C]O | 4.645 |
| N-H | CN(C)CC(=O)[N]c1cccc(C(=O)O)c1 + [H] | 4.439 |
| C-H | [CH2]N(C)CC(=O)Nc1cccc(C(=O)O)c1 + [H] | 4.092 |
| C-H | CN(C)[CH]C(=O)Nc1cccc(C(=O)O)c1 + [H] | 3.887 |
| C-N | CN(C)C[C]=O + [NH]c1cccc(C(=O)O)c1 | 3.770 |
| C-C | [CH2]N(C)C + O=[C]Nc1cccc(C(=O)O)c1 | 3.584 |
| C-N | C[N]C + [CH2]C(=O)Nc1cccc(C(=O)O)c1 | 3.413 |
| C-N | [CH3] + C[N]CC(=O)Nc1cccc(C(=O)O)c1 | 3.399 |

**C1CC2NNCC2CN1**

| bond | radicals formed | bond dissociation enthalpy (eV) |
| --- | --- | --- |
| C-H | [CH]1CNCC2CNNC12 + [H] | 4.320 |
| C-H | C1CC2NNC[C]2CN1 + [H] | 4.245 |
| N-H | C1CC2NNCC2C[N]1 + [H] | 4.158 |
| C-H | [CH]1NNC2CCNCC12 + [H] | 4.038 |
| C-H | [CH]1CC2NNCC2CN1 + [H] | 4.011 |
| C-H | C1C[C]2NNCC2CN1 + [H] | 4.010 |
| C-H | [CH]1NCCC2NNCC12 + [H] | 4.004 |
| N-H | C1CC2[N]NCC2CN1 + [H] | 3.355 |
| N-H | C1CC2N[N]CC2CN1 + [H] | 3.320 |

**Nc1ccc(CO[SiH3])cc1**

| bond | radicals formed | bond dissociation enthalpy (eV) |
| --- | --- | --- |
| C-H | Nc1[c]cc(CO[SiH3])cc1 + [H] | 4.909 |
| C-H | Nc1c[c]c(CO[SiH3])cc1 + [H] | 4.886 |
| O-Si | Nc1ccc(C[O])cc1 + [SiH3] | 4.873 |
| C-N | [NH2] + [SiH3]OCc1cc[c]cc1 | 4.537 |
| C-C | Nc1cc[c]cc1 + [CH2]O[SiH3] | 4.383 |
| Si-H | Nc1ccc(CO[SiH2])cc1 + [H] | 4.020 |
| N-H | [NH]c1ccc(CO[SiH3])cc1 + [H] | 3.947 |
| C-H | Nc1ccc([CH]O[SiH3])cc1 + [H] | 3.642 |
| C-O | [CH2]c1ccc(N)cc1 + [O][SiH3] | 3.601 |

**N#Cc1ccc(CCF)cc1**

| bond | radicals formed | bond dissociation enthalpy (eV) |
| --- | --- | --- |
| C-C | [C]#N + FCCc1cc[c]cc1 | 5.802 |
| C-H | N#Cc1[c]cc(CCF)cc1 + [H] | 4.967 |
| C-H | N#Cc1c[c]c(CCF)cc1 + [H] | 4.916 |
| C-F | [CH2]Cc1ccc(C#N)cc1 + [F] | 4.892 |
| C-C | N#Cc1cc[c]cc1 + [CH2]CF | 4.506 |
| C-H | N#Cc1ccc(C[CH]F)cc1 + [H] | 4.327 |
| C-H | N#Cc1ccc([CH]CF)cc1 + [H] | 3.881 |
| C-C | [CH2]c1ccc(C#N)cc1 + [CH2]F | 3.418 |

**C#Cc1nccc(CC(C)=O)n1**

| bond | radicals formed | bond dissociation enthalpy (eV) |
| --- | --- | --- |
| C-H | [C]#Cc1nccc(CC(C)=O)n1 + [H] | 5.807 |
| C-C | [C]#C + CC(=O)Cc1ccn[c]n1 | 5.769 |
| C-H | C#Cc1nc[c]c(CC(C)=O)n1 + [H] | 4.995 |
| C-H | C#Cc1n[c]cc(CC(C)=O)n1 + [H] | 4.651 |
| C-H | C#Cc1nccc(CC([CH2])=O)n1 + [H] | 4.165 |
| C-C | C#Cc1n[c]ccn1 + [CH2]C(C)=O | 4.068 |
| C-H | C#Cc1nccc([CH]C(C)=O)n1 + [H] | 3.773 |
| C-C | C#Cc1nccc(C[C]=O)n1 + [CH3] | 3.716 |
| C-C | C#Cc1nccc([CH2])n1 + C[C]=O | 3.185 |

**COCN=CCS**

| bond | radicals formed | bond dissociation enthalpy (eV) |
| --- | --- | --- |
| C-H | COCN=[C]CS + [H] | 4.302 |
| C-H | [CH2]OCN=CCS + [H] | 4.171 |
| S-H | COCN=CC[S] + [H] | 3.797 |
| C-C | [CH]=NCOC + [CH2]S | 3.688 |
| C-H | COCN=C[CH]S + [H] | 3.673 |
| C-O | [CH3] + [O]CN=CCS | 3.592 |
| C-H | CO[CH]N=CCS + [H] | 3.489 |
| C-O | C[O] + [CH2]N=CCS | 3.302 |
| C-N | [CH2]OC + [N]=CCS | 3.271 |
| C-S | [CH2]C=NCOC + [SH] | 2.779 |